Enthalpies of homolysis (computed, isolated molecules, 298.15 K, from a machine-learned potential, ±0.03 eV):

**CCNS(=O)(=O)c1cccc(N(C)C)c1**

| bond | radicals formed | enthalpy of homolysis (eV) |
| --- | --- | --- |
| C-C | methyl radical, [CH3] + [CH2]NS(=O)(=O)c1cccc(N(C)C)c1 | 3.716 |
| C-N | ethyl radical, [CH2]C + CN(C)c1cccc(S([NH])(=O)=O)c1 | 3.878 |
| N-S | CC[NH] + CN(C)c1cccc([S](=O)=O)c1 | 3.213 |
| C-S | CCN[S](=O)=O + CN(C)c1c[c]ccc1 | 3.712 |
| C-N | CCNS(=O)(=O)c1c[c]ccc1 + C[N]C | 4.166 |
| C-N | CCNS(=O)(=O)c1cccc([N]C)c1 + methyl radical, [CH3] | 3.092 |
| C-H | [CH2]CNS(=O)(=O)c1cccc(N(C)C)c1 + hydrogen atom, [H] | 4.428 |
| C-H | C[CH]NS(=O)(=O)c1cccc(N(C)C)c1 + hydrogen atom, [H] | 4.096 |
| N-H | CC[N]S(=O)(=O)c1cccc(N(C)C)c1 + hydrogen atom, [H] | 4.442 |
| C-H | CCNS(=O)(=O)c1[c]ccc(N(C)C)c1 + hydrogen atom, [H] | 5.000 |
| C-H | CCNS(=O)(=O)c1c[c]cc(N(C)C)c1 + hydrogen atom, [H] | 4.880 |
| C-H | CCNS(=O)(=O)c1cc[c]c(N(C)C)c1 + hydrogen atom, [H] | 4.840 |
| C-H | [CH2]N(C)c1cccc(S(=O)(=O)NCC)c1 + hydrogen atom, [H] | 3.920 |
| C-H | CCNS(=O)(=O)c1[c]c(N(C)C)ccc1 + hydrogen atom, [H] | 4.894 |

**CCNS(=O)(=O)c1cccc(N)c1**

| bond | radicals formed | enthalpy of homolysis (eV) |
| --- | --- | --- |
| C-C | methyl radical, [CH3] + [CH2]NS(=O)(=O)c1cccc(N)c1 | 3.720 |
| C-N | ethyl radical, [CH2]C + [NH]S(=O)(=O)c1cccc(N)c1 | 3.884 |
| N-S | CC[NH] + Nc1cccc([S](=O)=O)c1 | 3.222 |
| C-S | CCN[S](=O)=O + Nc1c[c]ccc1 | 3.700 |
| C-N | CCNS(=O)(=O)c1c[c]ccc1 + amino radical, [NH2] | 4.565 |
| C-H | [CH2]CNS(=O)(=O)c1cccc(N)c1 + hydrogen atom, [H] | 4.430 |
| C-H | C[CH]NS(=O)(=O)c1cccc(N)c1 + hydrogen atom, [H] | 4.099 |
| N-H | CC[N]S(=O)(=O)c1cccc(N)c1 + hydrogen atom, [H] | 4.380 |
| C-H | CCNS(=O)(=O)c1[c]ccc(N)c1 + hydrogen atom, [H] | 4.998 |
| C-H | CCNS(=O)(=O)c1c[c]cc(N)c1 + hydrogen atom, [H] | 4.894 |
| C-H | CCNS(=O)(=O)c1cc[c]c(N)c1 + hydrogen atom, [H] | 4.924 |
| N-H | CCNS(=O)(=O)c1cccc([NH])c1 + hydrogen atom, [H] | 4.015 |
| C-H | CCNS(=O)(=O)c1[c]c(N)ccc1 + hydrogen atom, [H] | 4.981 |